Conformers of O=C(O)[C@@H]1O[C@H]1c1ccc([N+](=O)[O-])cc1 (computed, isolated molecules, atoms numbered as in the SMILES, hydrogens last, from a machine-learned potential, ±0.1 kcal/mol)

conformer	shape	ΔE (kcal/mol)
1	O1-C2-O3-H16 1°; O1-C2-C4-O5 30°; O5-C6-C7-C8 14°; C9-C10-N11-O12 179°	0.00
2	O1-C2-O3-H16 0°; O1-C2-C4-O5 -156°; O5-C6-C7-C8 16°; C9-C10-N11-O12 1°	0.12
3	O1-C2-O3-H16 175°; O1-C2-C4-O5 -175°; O5-C6-C7-C8 -163°; C9-C10-N11-O12 0°; hydrogen bond O3-H···O5 2.03 Å	0.55